## Enthalpies of homolysis, computed (gas phase, 298.15 K, from a machine-learned potential, ±0.02 eV)

### C=C(Br)C1CC(Cl)N1C(S)NC

{"bond": "C-H", "radicals_formed": "[CH]=C(Br)C1CC(Cl)N1C(S)NC + [H]", "enthalpy_of_homolysis_ev": 4.795}
{"bond": "C-H", "radicals_formed": "C=C(Br)C1[CH]C(Cl)N1C(S)NC + [H]", "enthalpy_of_homolysis_ev": 4.483}
{"bond": "C-C", "radicals_formed": "C=[C]Br + CNC(S)N1[CH]CC1Cl", "enthalpy_of_homolysis_ev": 4.350}
{"bond": "N-H", "radicals_formed": "C=C(Br)C1CC(Cl)N1C(S)[N]C + [H]", "enthalpy_of_homolysis_ev": 4.171}
{"bond": "C-H", "radicals_formed": "[CH2]NC(S)N1C(Cl)CC1C(=C)Br + [H]", "enthalpy_of_homolysis_ev": 4.140}
{"bond": "C-H", "radicals_formed": "C=C(Br)C1C[C](Cl)N1C(S)NC + [H]", "enthalpy_of_homolysis_ev": 4.137}
{"bond": "C-H", "radicals_formed": "C=C(Br)C1CC(Cl)N1[C](S)NC + [H]", "enthalpy_of_homolysis_ev": 3.882}
{"bond": "S-H", "radicals_formed": "C=C(Br)C1CC(Cl)N1C([S])NC + [H]", "enthalpy_of_homolysis_ev": 3.829}
{"bond": "C-H", "radicals_formed": "C=C(Br)[C]1CC(Cl)N1C(S)NC + [H]", "enthalpy_of_homolysis_ev": 3.708}
{"bond": "C-Cl", "radicals_formed": "C=C(Br)C1C[CH]N1C(S)NC + [Cl]", "enthalpy_of_homolysis_ev": 3.673}
{"bond": "C-N", "radicals_formed": "C=C(Br)C1CC(Cl)N1C([NH])S + [CH3]", "enthalpy_of_homolysis_ev": 3.629}
{"bond": "C-Br", "radicals_formed": "C=[C]C1CC(Cl)N1C(S)NC + [Br]", "enthalpy_of_homolysis_ev": 3.524}
{"bond": "C-N", "radicals_formed": "C=C(Br)C1CC(Cl)[N]1 + CN[CH]S", "enthalpy_of_homolysis_ev": 3.503}
{"bond": "C-N", "radicals_formed": "C=C(Br)C1CC(Cl)N1[CH]S + C[NH]", "enthalpy_of_homolysis_ev": 3.393}
{"bond": "C-S", "radicals_formed": "C=C(Br)C1CC(Cl)N1[CH]NC + [SH]", "enthalpy_of_homolysis_ev": 2.965}

### C=C(Br)CP(C)c1nnsn1

{"bond": "C-H", "radicals_formed": "[CH]=C(Br)CP(C)c1nnsn1 + [H]", "enthalpy_of_homolysis_ev": 4.785}
{"bond": "C-H", "radicals_formed": "[CH2]P(CC(=C)Br)c1nnsn1 + [H]", "enthalpy_of_homolysis_ev": 4.288}
{"bond": "C-C", "radicals_formed": "C=[C]Br + [CH2]P(C)c1nnsn1", "enthalpy_of_homolysis_ev": 4.214}
{"bond": "C-P", "radicals_formed": "C=C(Br)C[P]C + [c]1nnsn1", "enthalpy_of_homolysis_ev": 3.981}
{"bond": "C-H", "radicals_formed": "C=C(Br)[CH]P(C)c1nnsn1 + [H]", "enthalpy_of_homolysis_ev": 3.819}
{"bond": "C-Br", "radicals_formed": "C=[C]CP(C)c1nnsn1 + [Br]", "enthalpy_of_homolysis_ev": 3.400}
{"bond": "C-P", "radicals_formed": "C=C(Br)C[P]c1nnsn1 + [CH3]", "enthalpy_of_homolysis_ev": 3.198}
{"bond": "C-P", "radicals_formed": "[CH2]C(=C)Br + C[P]c1nnsn1", "enthalpy_of_homolysis_ev": 2.561}

### C=C(C#N)c1cncc2nc(CO)ccc12

{"bond": "C-C", "radicals_formed": "C=[C]c1cncc2nc(CO)ccc12 + [C]#N", "enthalpy_of_homolysis_ev": 5.149}
{"bond": "C-H", "radicals_formed": "[CH]=C(C#N)c1cncc2nc(CO)ccc12 + [H]", "enthalpy_of_homolysis_ev": 4.947}
{"bond": "C-H", "radicals_formed": "C=C(C#N)c1cncc2nc(CO)[c]cc12 + [H]", "enthalpy_of_homolysis_ev": 4.925}
{"bond": "C-H", "radicals_formed": "C=C(C#N)c1cncc2nc(CO)c[c]c12 + [H]", "enthalpy_of_homolysis_ev": 4.885}
{"bond": "C-C", "radicals_formed": "C=[C]C#N + OCc1ccc2[c]cncc2n1", "enthalpy_of_homolysis_ev": 4.758}
{"bond": "C-H", "radicals_formed": "C=C(C#N)c1[c]ncc2nc(CO)ccc12 + [H]", "enthalpy_of_homolysis_ev": 4.721}
{"bond": "C-H", "radicals_formed": "C=C(C#N)c1cn[c]c2nc(CO)ccc12 + [H]", "enthalpy_of_homolysis_ev": 4.695}
{"bond": "O-H", "radicals_formed": "C=C(C#N)c1cncc2nc(C[O])ccc12 + [H]", "enthalpy_of_homolysis_ev": 4.641}
{"bond": "C-C", "radicals_formed": "C=C(C#N)c1cncc2n[c]ccc12 + [CH2]O", "enthalpy_of_homolysis_ev": 4.245}
{"bond": "C-O", "radicals_formed": "[CH2]c1ccc2c(C(=C)C#N)cncc2n1 + [OH]", "enthalpy_of_homolysis_ev": 3.661}
{"bond": "C-H", "radicals_formed": "C=C(C#N)c1cncc2nc([CH]O)ccc12 + [H]", "enthalpy_of_homolysis_ev": 3.398}

### C=C(C(=O)Nc1ccno1)c1cccc(Cl)c1

{"bond": "C-H", "radicals_formed": "C=C(C(=O)Nc1[c]cno1)c1cccc(Cl)c1 + [H]", "enthalpy_of_homolysis_ev": 5.325}
{"bond": "C-N", "radicals_formed": "C=C(C([NH])=O)c1cccc(Cl)c1 + [c]1ccno1", "enthalpy_of_homolysis_ev": 5.129}
{"bond": "C-H", "radicals_formed": "C=C(C(=O)Nc1c[c]no1)c1cccc(Cl)c1 + [H]", "enthalpy_of_homolysis_ev": 5.050}
{"bond": "C-H", "radicals_formed": "C=C(C(=O)Nc1ccno1)c1cc[c]c(Cl)c1 + [H]", "enthalpy_of_homolysis_ev": 4.985}
{"bond": "C-C", "radicals_formed": "C=[C]C(=O)Nc1ccno1 + Clc1c[c]ccc1", "enthalpy_of_homolysis_ev": 4.980}
{"bond": "C-H", "radicals_formed": "C=C(C(=O)Nc1ccno1)c1[c]c(Cl)ccc1 + [H]", "enthalpy_of_homolysis_ev": 4.970}
{"bond": "C-H", "radicals_formed": "C=C(C(=O)Nc1ccno1)c1[c]ccc(Cl)c1 + [H]", "enthalpy_of_homolysis_ev": 4.917}
{"bond": "C-H", "radicals_formed": "C=C(C(=O)Nc1ccno1)c1c[c]cc(Cl)c1 + [H]", "enthalpy_of_homolysis_ev": 4.913}
{"bond": "C-H", "radicals_formed": "[CH]=C(C(=O)Nc1ccno1)c1cccc(Cl)c1 + [H]", "enthalpy_of_homolysis_ev": 4.875}
{"bond": "C-Cl", "radicals_formed": "C=C(C(=O)Nc1ccno1)c1c[c]ccc1 + [Cl]", "enthalpy_of_homolysis_ev": 4.185}
{"bond": "N-H", "radicals_formed": "C=C(C(=O)[N]c1ccno1)c1cccc(Cl)c1 + [H]", "enthalpy_of_homolysis_ev": 4.161}
{"bond": "C-C", "radicals_formed": "C=[C]c1cccc(Cl)c1 + O=[C]Nc1ccno1", "enthalpy_of_homolysis_ev": 4.033}
{"bond": "C-N", "radicals_formed": "C=C([C]=O)c1cccc(Cl)c1 + [NH]c1ccno1", "enthalpy_of_homolysis_ev": 3.425}

### C=C(C(C)=O)C1CCC1

{"bond": "C-H", "radicals_formed": "[CH]=C(C(C)=O)C1CCC1 + [H]", "enthalpy_of_homolysis_ev": 4.792}
{"bond": "C-H", "radicals_formed": "C=C(C(C)=O)C1C[CH]C1 + [H]", "enthalpy_of_homolysis_ev": 4.345}
{"bond": "C-C", "radicals_formed": "C=[C]C(C)=O + [CH]1CCC1", "enthalpy_of_homolysis_ev": 4.317}
{"bond": "C-H", "radicals_formed": "C=C(C(C)=O)C1[CH]CC1 + [H]", "enthalpy_of_homolysis_ev": 4.291}
{"bond": "C-H", "radicals_formed": "[CH2]C(=O)C(=C)C1CCC1 + [H]", "enthalpy_of_homolysis_ev": 4.137}
{"bond": "C-C", "radicals_formed": "C=[C]C1CCC1 + C[C]=O", "enthalpy_of_homolysis_ev": 3.975}
{"bond": "C-H", "radicals_formed": "C=C([C]1CCC1)C(C)=O + [H]", "enthalpy_of_homolysis_ev": 3.661}
{"bond": "C-C", "radicals_formed": "C=C([C]=O)C1CCC1 + [CH3]", "enthalpy_of_homolysis_ev": 3.596}